Reaction enthalpies from bond strengths (computed, isolated molecules, 298.15 K, bond dissociation enthalpies in kJ/mol, from a machine-learned potential, ±2 kJ/mol)

NC(=O)c1cccc(OCO)c1 + hydrogen sulfide, S -> NS + O=Cc1cccc(OCO)c1; broken N-C in NC(=O)c1cccc(OCO)c1 410.5, S-H in hydrogen sulfide, S 380.5; formed N-S in NS 278.6, C-H in O=Cc1cccc(OCO)c1 380.9; ΔH 791.0 - 659.5 = 131.5 kJ/mol

CCC(N)C(=O)NCC(N)=O + methane, C -> acetamide, CC(N)=O + CCC(N)C(=O)NC; broken C-C in CCC(N)C(=O)NCC(N)=O 345.6, C-H in methane, C 438.0; formed C-C in acetamide, CC(N)=O 366.9, C-H in CCC(N)C(=O)NC 389.3; ΔH 783.6 - 756.2 = 27.4 kJ/mol

CC(OO)c1ccco1 + chlorine, ClCl -> hydrogen chloride, Cl + CC(OO)c1occc1Cl; broken H-C in CC(OO)c1ccco1 502.8, Cl-Cl in chlorine, ClCl 242.0; formed H-Cl in hydrogen chloride, Cl 431.1, C-Cl in CC(OO)c1occc1Cl 423.2; ΔH 744.8 - 854.3 = -109.5 kJ/mol